**Vibrations (computed, gas phase, harmonic)**

**CC(=O)OC/C=C\c1cccc(O)c1, C11H12O3**

Vibrational wavenumbers, cm⁻¹: 30, 44, 58, 77, 92, 116, 178, 211, 235, 327, 349, 358, 402, 435, 449, 471, 516, 537, 600, 608, 666, 680, 711, 747, 782, 819, 861, 902, 906, 957, 971, 989, 1004, 1009, 1016, 1056, 1072, 1096, 1103, 1176, 1189, 1208, 1259, 1272, 1294, 1319, 1350, 1360, 1393, 1414, 1445, 1482, 1486, 1489, 1503, 1539, 1644, 1656, 1690, 1801, 3065, 3092, 3142, 3150, 3154, 3180, 3181, 3183, 3194, 3198, 3213, 3840
Zero-point energy: 131.5 kcal/mol
Entropy at 298.15 K (vibrations below 60 cm^-1 counted as 60): 487.2 J/(mol K)
Rotational constants (GHz): 1.315, 0.367, 0.300

**CS[C@]1(O)C[C@H](C)[C@H]1C[C@H]1[C@@H](C)[C@H]2CCCCC[C@]23CCN[C@H]13, C20H35NOS**

Vibrational wavenumbers, cm⁻¹: 26, 30, 44, 60, 70, 83, 109, 127, 154, 160, 176, 186, 200, 203, 213, 229, 237, 254, 263, 291, 298, 315, 320, 322, 337, 350, 356, 384, 407, 417, 438, 469, 486, 500, 515, 552, 586, 595, 619, 648, 691, 712, 732, 744, 786, 790, 812, 830, 851, 866, 884, 888, 899, 910, 927, 935, 938, 957, 961, 970, 977, 979, 990, 1002, 1019, 1024, 1035, 1061, 1062, 1071, 1080, 1090, 1105, 1116, 1128, 1131, 1139, 1142, 1159, 1162, 1166, 1180, 1190, 1195, 1218, 1223, 1233, 1241, 1251, 1254, 1262, 1267, 1280, 1285, 1296, 1298, 1304, 1320, 1327, 1340, 1347, 1352, 1358, 1363, 1366, 1375, 1379, 1385, 1388, 1393, 1398, 1399, 1405, 1411, 1411, 1418, 1425, 1441, 1474, 1475, 1481, 1482, 1489, 1489, 1495, 1497, 1502, 1503, 1503, 1512, 1514, 1516, 1525, 2948, 2972, 3008, 3013, 3013, 3016, 3022, 3023, 3024, 3031, 3034, 3036, 3042, 3046, 3047, 3047, 3049, 3053, 3058, 3062, 3068, 3072, 3075, 3089, 3092, 3099, 3100, 3102, 3103, 3121, 3121, 3143, 3145, 3513, 3794
Zero-point energy: 330.8 kcal/mol
Entropy at 298.15 K (vibrations below 60 cm^-1 counted as 60): 664.0 J/(mol K)
Rotational constants (GHz): 0.434, 0.140, 0.136

**CS[C@]1(O)C[C@H](C)[C@H]1C[C@@H]1[C@H](C)[C@H]2CCCCC[C@@]23CCN[C@H]13, C20H35NOS**

Vibrational wavenumbers, cm⁻¹: 25, 36, 54, 66, 75, 88, 123, 133, 139, 141, 146, 165, 202, 206, 222, 226, 234, 243, 260, 281, 299, 303, 317, 326, 336, 347, 382, 387, 402, 412, 432, 460, 477, 498, 530, 541, 568, 610, 625, 639, 686, 720, 736, 745, 773, 794, 814, 834, 860, 868, 879, 897, 901, 910, 918, 928, 937, 942, 949, 962, 966, 979, 980, 996, 1016, 1024, 1032, 1040, 1049, 1070, 1075, 1092, 1103, 1112, 1115, 1119, 1127, 1150, 1152, 1160, 1179, 1194, 1205, 1210, 1218, 1229, 1234, 1239, 1247, 1249, 1258, 1268, 1277, 1286, 1290, 1295, 1310, 1320, 1328, 1333, 1344, 1350, 1357, 1360, 1369, 1374, 1375, 1378, 1384, 1388, 1405, 1406, 1410, 1413, 1416, 1418, 1432, 1472, 1479, 1485, 1492, 1494, 1494, 1497, 1501, 1502, 1502, 1503, 1506, 1508, 1512, 1513, 1530, 2871, 3001, 3012, 3018, 3019, 3023, 3024, 3028, 3031, 3031, 3033, 3038, 3048, 3050, 3051, 3056, 3061, 3061, 3064, 3066, 3068, 3079, 3080, 3082, 3098, 3100, 3102, 3103, 3105, 3131, 3135, 3140, 3155, 3519, 3798
Zero-point energy: 330.8 kcal/mol
Entropy at 298.15 K (vibrations below 60 cm^-1 counted as 60): 665.2 J/(mol K)
Rotational constants (GHz): 0.417, 0.150, 0.147